## Bond dissociation enthalpies (calculated, isolated molecules, 298.15 K, some bonds left out, machine-learned potential, ±0.5 kcal/mol)

### CCc1cccc([N+](=O)[O-])c1

bond	radicals formed	bond dissociation enthalpy (kcal/mol)
C-N	CCc1c[c]ccc1 + O=[N+][O-]	73.9
C-C	methyl radical, [CH3] + [CH2]c1cccc([N+](=O)[O-])c1	78.2
C-H	C[CH]c1cccc([N+](=O)[O-])c1 + hydrogen atom, [H]	87.7
C-H	[CH2]Cc1cccc([N+](=O)[O-])c1 + hydrogen atom, [H]	101.9
C-C	ethyl radical, [CH2]C + O=[N+]([O-])c1c[c]ccc1	103.4
C-H	CCc1[c]ccc([N+](=O)[O-])c1 + hydrogen atom, [H]	113.2
C-H	CCc1c[c]cc([N+](=O)[O-])c1 + hydrogen atom, [H]	113.3
C-H	CCc1[c]c([N+](=O)[O-])ccc1 + hydrogen atom, [H]	115.3
C-H	CCc1cc[c]c([N+](=O)[O-])c1 + hydrogen atom, [H]	115.8

### O=[N+]([O-])c1cocc1Br

bond	radicals formed	bond dissociation enthalpy (kcal/mol)
C-N	O=[N+][O-] + Brc1[c]coc1	74.8
C-Br	O=[N+]([O-])c1[c]coc1 + bromine atom, [Br]	85.1
C-H	O=[N+]([O-])c1[c]occ1Br + hydrogen atom, [H]	122.3
C-H	O=[N+]([O-])c1co[c]c1Br + hydrogen atom, [H]	122.4

### N#CCC1C=C1[N+](=O)[O-]

bond	radicals formed	bond dissociation enthalpy (kcal/mol)
C-N	N#CCC1[C]=C1 + O=[N+][O-]	60.4
C-C	[CH2]C#N + O=[N+]([O-])C1=C[CH]1	73.6
C-H	N#CC[C]1C=C1[N+](=O)[O-] + hydrogen atom, [H]	90.3
C-H	N#C[CH]C1C=C1[N+](=O)[O-] + hydrogen atom, [H]	90.7
C-H	N#CCC1[C]=C1[N+](=O)[O-] + hydrogen atom, [H]	113.8
C-C	[C]#N + [CH2]C1C=C1[N+](=O)[O-]	115.8

### C=CC(c1cncn1CS(=O)(=O)NP(C)CCCO)S(=O)(=O)NC

bond	radicals formed	bond dissociation enthalpy (kcal/mol)
C-S	C=C[CH]c1cncn1CS(=O)(=O)NP(C)CCCO + CN[S](=O)=O	55.9
N-S	C=CC(c1cncn1C[S](=O)=O)S(=O)(=O)NC + CP([NH])CCCO	72.7
C-S	[CH2]n1cncc1C(C=C)S(=O)(=O)NC + CP(CCCO)N[S](=O)=O	73.3
C-P	C=CC(c1cncn1CS(=O)(=O)N[P]CCCO)S(=O)(=O)NC + methyl radical, [CH3]	73.7
C-P	C=CC(c1cncn1CS(=O)(=O)N[P]C)S(=O)(=O)NC + [CH2]CCO	75.8
C-N	C=CC(C1=CN=C[N]1)S(=O)(=O)NC + [CH2]S(=O)(=O)NP(C)CCCO	86.2
C-C	[CH2]CP(C)NS(=O)(=O)Cn1cncc1C(C=C)S(=O)(=O)NC + [CH2]O	86.7
C-C	[CH2]P(C)NS(=O)(=O)Cn1cncc1C(C=C)S(=O)(=O)NC + [CH2]CO	87.3
C-H	C=C[C](c1cncn1CS(=O)(=O)NP(C)CCCO)S(=O)(=O)NC + hydrogen atom, [H]	88.2
N-H	C=CC(c1cncn1CS(=O)(=O)[N]P(C)CCCO)S(=O)(=O)NC + hydrogen atom, [H]	89.6
C-N	C=CC(c1cncn1CS(=O)(=O)NP(C)CCCO)S([NH])(=O)=O + methyl radical, [CH3]	90.4
N-P	C=CC(c1cncn1CS([NH])(=O)=O)S(=O)(=O)NC + C[P]CCCO	91.3
C-C	vinyl radical, [CH]=C + CNS(=O)(=O)[CH]c1cncn1CS(=O)(=O)NP(C)CCCO	93.4
C-H	C=CC(c1cncn1CS(=O)(=O)NP(C)CC[CH]O)S(=O)(=O)NC + hydrogen atom, [H]	94.6
C-O	[CH2]CCP(C)NS(=O)(=O)Cn1cncc1C(C=C)S(=O)(=O)NC + hydroxyl radical, [OH]	94.8
C-H	[CH2]NS(=O)(=O)C(C=C)c1cncn1CS(=O)(=O)NP(C)CCCO + hydrogen atom, [H]	95.5
C-H	C=CC(c1cncn1CS(=O)(=O)NP(C)[CH]CCO)S(=O)(=O)NC + hydrogen atom, [H]	95.8
C-H	C=CC(c1cncn1[CH]S(=O)(=O)NP(C)CCCO)S(=O)(=O)NC + hydrogen atom, [H]	97.1
C-H	C=CC(c1cncn1CS(=O)(=O)NP(C)C[CH]CO)S(=O)(=O)NC + hydrogen atom, [H]	98.4
C-H	[CH2]P(CCCO)NS(=O)(=O)Cn1cncc1C(C=C)S(=O)(=O)NC + hydrogen atom, [H]	99.9
C-C	C=C[CH]S(=O)(=O)NC + CP(CCCO)NS(=O)(=O)Cn1[c]cnc1	100.2
N-H	C=CC(c1cncn1CS(=O)(=O)NP(C)CCCO)S(=O)(=O)[N]C + hydrogen atom, [H]	102.1
O-H	C=CC(c1cncn1CS(=O)(=O)NP(C)CCC[O])S(=O)(=O)NC + hydrogen atom, [H]	104.6
C-H	C=[C]C(c1cncn1CS(=O)(=O)NP(C)CCCO)S(=O)(=O)NC + hydrogen atom, [H]	111.1
C-H	[CH]=CC(c1cncn1CS(=O)(=O)NP(C)CCCO)S(=O)(=O)NC + hydrogen atom, [H]	111.8
C-H	C=CC(c1cn[c]n1CS(=O)(=O)NP(C)CCCO)S(=O)(=O)NC + hydrogen atom, [H]	117.3
C-H	C=CC(c1[c]ncn1CS(=O)(=O)NP(C)CCCO)S(=O)(=O)NC + hydrogen atom, [H]	118.0

### NC(=O)CCl

bond	radicals formed	bond dissociation enthalpy (kcal/mol)
C-Cl	[CH2]C(N)=O + chlorine atom, [Cl]	80.2
C-C	N[C]=O + [CH2]Cl	84.9
C-H	NC(=O)[CH]Cl + hydrogen atom, [H]	93.1
C-N	amino radical, [NH2] + O=[C]CCl	100.5
N-H	[NH]C(=O)CCl + hydrogen atom, [H]	115.0

### C#CC1CCC(F)(C(=O)c2cnc(Cl)cn2)C1

bond	radicals formed	bond dissociation enthalpy (kcal/mol)
C-C	C#CC1CC[C](F)C1 + O=[C]c1cnc(Cl)cn1	84.6
C-H	C#C[C]1CCC(F)(C(=O)c2cnc(Cl)cn2)C1 + hydrogen atom, [H]	85.7
C-Cl	C#CC1CCC(F)(C(=O)c2cn[c]cn2)C1 + chlorine atom, [Cl]	92.3
C-C	C#CC1CCC(F)([C]=O)C1 + Clc1cn[c]cn1	92.7
C-H	C#CC1C[CH]C(F)(C(=O)c2cnc(Cl)cn2)C1 + hydrogen atom, [H]	97.6
C-H	C#CC1[CH]CC(F)(C(=O)c2cnc(Cl)cn2)C1 + hydrogen atom, [H]	98.6
C-H	C#CC1[CH]C(F)(C(=O)c2cnc(Cl)cn2)CC1 + hydrogen atom, [H]	99.4
C-F	C#CC1CC[C](C(=O)c2cnc(Cl)cn2)C1 + fluorine atom, [F]	99.9
C-H	C#CC1CCC(F)(C(=O)c2cnc(Cl)[c]n2)C1 + hydrogen atom, [H]	108.9
C-H	C#CC1CCC(F)(C(=O)c2[c]nc(Cl)cn2)C1 + hydrogen atom, [H]	109.9
C-C	[C]#C + O=C(c1cnc(Cl)cn1)C1(F)C[CH]CC1	122.2
C-H	[C]#CC1CCC(F)(C(=O)c2cnc(Cl)cn2)C1 + hydrogen atom, [H]	133.4

### C=CCC(C)=CB(O)O

bond	radicals formed	bond dissociation enthalpy (kcal/mol)
C-H	C=C[CH]C(C)=CB(O)O + hydrogen atom, [H]	76.5
C-C	allyl radical, [CH2]C=C + C[C]=CB(O)O	80.7
C-C	vinyl radical, [CH]=C + [CH2]C(C)=CB(O)O	86.3
C-H	[CH2]C(=CB(O)O)CC=C + hydrogen atom, [H]	87.4
C-C	C=CC[C]=CB(O)O + methyl radical, [CH3]	97.8
C-H	C=CCC(C)=[C]B(O)O + hydrogen atom, [H]	104.2
C-H	C=[C]CC(C)=CB(O)O + hydrogen atom, [H]	107.0
C-H	[CH]=CCC(C)=CB(O)O + hydrogen atom, [H]	111.0
O-H	C=CCC(C)=CB([O])O + hydrogen atom, [H]	115.6
C-B	[CH]=C(C)CC=C + O[B]O	116.2
B-O	C=CCC(C)=C[B]O + hydroxyl radical, [OH]	149.0

### C#CCC(CCN)=NC

bond	radicals formed	bond dissociation enthalpy (kcal/mol)
C-N	C#CCC(=[N])CCN + methyl radical, [CH3]	72.3
C-C	C#CCC([CH2])=NC + [CH2]N	72.5
C-C	C#C[CH2] + CN=[C]CCN	74.3
C-H	C#C[CH]C(CCN)=NC + hydrogen atom, [H]	82.4
C-N	C#CCC(C[CH2])=NC + amino radical, [NH2]	86.8
C-H	C#CCC(CCN)=N[CH2] + hydrogen atom, [H]	88.4
C-C	C#CC[C]=NC + [CH2]CN	89.3
C-H	C#CCC([CH]CN)=NC + hydrogen atom, [H]	89.5
C-H	C#CCC(C[CH]N)=NC + hydrogen atom, [H]	92.1
N-H	C#CCC(CC[NH])=NC + hydrogen atom, [H]	101.5
C-C	[C]#C + [CH2]C(CCN)=NC	114.6
C-H	[C]#CCC(CCN)=NC + hydrogen atom, [H]	133.7